Conformers of CC(C)(CC(=O)Nc1cc[nH]c1)c1ncncn1 (computed, isolated molecules, atoms numbered as in the SMILES, hydrogens last, machine-learned potential, ±0.1 kcal/mol)

| conformer | shape | relative energy (kcal/mol) |
| --- | --- | --- |
| 1 | C1-C2-C4-C5 -165°; C2-C4-C5-O6 94°; C4-C5-N7-C8 177°; C5-N7-C8-C9 -179°; C1-C2-C13-N14 68°; hydrogen bond N7-H···N18 2.12 Å | 0.00 |
| 2 | C1-C2-C4-C5 165°; C2-C4-C5-O6 -94°; C4-C5-N7-C8 -176°; C5-N7-C8-C9 177°; C1-C2-C13-N14 107°; hydrogen bond N7-H···N14 2.13 Å | 0.00 |
| 3 | C1-C2-C4-C5 178°; C2-C4-C5-O6 -26°; C4-C5-N7-C8 176°; C5-N7-C8-C9 -179°; C1-C2-C13-N14 103° | 0.60 |
| 4 | C1-C2-C4-C5 174°; C2-C4-C5-O6 -13°; C4-C5-N7-C8 176°; C5-N7-C8-C9 -176°; C1-C2-C13-N14 99° | 0.71 |